# Reaction thermochemistry, computed (gas phase, 298.15 K, from a machine-learned potential, ±0.8 kcal/mol)

reaction	heat of reaction (kcal/mol)
O=C(O)c1ccc(C2CC2)nc1 + O[N+](=O)[O-] -> O=C(O)c1cnc(C2CC2)c([N+](=O)[O-])c1 + O	-24.3
O=C(O)c1ccc(C2CC2)nc1 + CN -> CNC(=O)c1ccc(C2CC2)nc1 + O	-4.1
O=C(O)c1ccc(C2CC2)nc1 + CO -> COC(=O)c1ccc(C2CC2)nc1 + O	-4.7
O=C(O)c1ccc(C2CC2)nc1 + ClCl -> O=C(O)c1ccc(C2CC2Cl)nc1 + Cl	-27.8